Reaction enthalpies from bond strengths, calculated (isolated molecules, 298.15 K, bond dissociation enthalpies in kcal/mol, ±0.5 kcal/mol)

O=C1CC(C(F)(F)F)CCN1 + hydrogen sulfide (S) → O=C1CC(C(F)(F)F)CCN1S + hydrogen ([H][H]); broken N-H in O=C1CC(C(F)(F)F)CCN1 108.4, S-H in hydrogen sulfide (S) 90.9; formed N-S in O=C1CC(C(F)(F)F)CCN1S 69.1, H-H in hydrogen ([H][H]) 104.1; ΔH 199.3 - 173.2 = 26.1 kcal/mol

O=[N+]([O-])COC[N+](=O)[O-] + chlorine (ClCl) → O=[N+]([O-])COC(Cl)[N+](=O)[O-] + hydrogen chloride (Cl); broken C-H in O=[N+]([O-])COC[N+](=O)[O-] 96.8, Cl-Cl in chlorine (ClCl) 57.8; formed C-Cl in O=[N+]([O-])COC(Cl)[N+](=O)[O-] 75.3, H-Cl in hydrogen chloride (Cl) 103.0; ΔH 154.6 - 178.3 = -23.7 kcal/mol